# Computed dissociation curves (gas phase, molecules kept rigid in the shapes that they have in contact, zero with the same shapes far apart, ±0.004 eV)

## O=C/C=C/C[SiH3] and CC#N (acetonitrile), Si···N

| distance (Å) | interaction energy (eV) |
| --- | --- |
| 3.61 | -0.223 |
| 3.81 | -0.254 |
| 4.01 | -0.262 |
| 4.21 | -0.256 |
| 4.41 | -0.241 |
| 4.71 | -0.212 |
| 5.01 | -0.180 |
| 5.51 | -0.133 |
| 6.01 | -0.097 |
| 7.01 | -0.053 |
| 8.01 | -0.030 |
| 10.01 | -0.012 |

## C#CC[SiH2]OC and CCl (chloromethane), Si···Cl

| distance (Å) | interaction energy (eV) |
| --- | --- |
| 3.37 | -0.072 |
| 3.57 | -0.144 |
| 3.77 | -0.160 |
| 3.97 | -0.150 |
| 4.17 | -0.131 |
| 4.47 | -0.099 |
| 4.77 | -0.072 |
| 5.27 | -0.041 |
| 5.77 | -0.023 |
| 6.77 | -0.009 |
| 7.77 | -0.004 |
| 9.77 | -0.001 |

## CO[C@@H]1CO1 and C=O (formaldehyde), O···C

| distance (Å) | interaction energy (eV) |
| --- | --- |
| 2.37 | -0.088 |
| 2.57 | -0.164 |
| 2.77 | -0.182 |
| 2.97 | -0.172 |
| 3.17 | -0.153 |
| 3.47 | -0.121 |
| 3.77 | -0.094 |
| 4.27 | -0.061 |
| 4.77 | -0.041 |
| 5.77 | -0.021 |
| 6.77 | -0.012 |
| 8.77 | -0.005 |

## [SH-] (hydrosulfide) and NN (hydrazine), S···H

| distance (Å) | interaction energy (eV) |
| --- | --- |
| 2.17 | -0.580 |
| 2.37 | -0.699 |
| 2.57 | -0.729 |
| 2.77 | -0.711 |
| 2.97 | -0.669 |
| 3.27 | -0.588 |
| 3.57 | -0.506 |
| 4.07 | -0.389 |
| 4.57 | -0.301 |
| 5.57 | -0.187 |
| 6.57 | -0.124 |
| 8.57 | -0.069 |

## CN(C)/C=C/Cl and O=c1cccc[nH]1 (2-pyridone), Cl···H

| distance (Å) | interaction energy (eV) |
| --- | --- |
| 2.40 | -0.328 |
| 2.60 | -0.407 |
| 2.80 | -0.427 |
| 3.00 | -0.414 |
| 3.20 | -0.383 |
| 3.50 | -0.324 |
| 3.80 | -0.264 |
| 4.30 | -0.181 |
| 4.80 | -0.121 |
| 5.80 | -0.056 |
| 6.80 | -0.029 |
| 8.80 | -0.009 |

## [SiH3]C1=CCCC1 and Br (hydrogen bromide), Si···Br

| distance (Å) | interaction energy (eV) |
| --- | --- |
| 4.00 | -0.110 |
| 4.20 | -0.163 |
| 4.40 | -0.176 |
| 4.60 | -0.168 |
| 4.80 | -0.151 |
| 5.10 | -0.119 |
| 5.40 | -0.089 |
| 5.90 | -0.053 |
| 6.40 | -0.030 |
| 7.40 | -0.010 |
| 8.40 | -0.003 |
| 10.40 | 0.000 |